Geometry, calculated (isolated molecules, Å, at the energy minimum):

**N#C[C@H]1CC[C@H](C(F)(F)F)C[C@@H]1C(=O)N[C@H]1CCc2ncncc21, C16H17F3N4O**

Rotational constants (GHz): 0.554, 0.101, 0.090

41
C16H17F3N4O
N 2.586 -0.969 -1.539
C 1.690 -1.547 -1.090
C 0.554 -2.229 -0.463
C 1.018 -3.487 0.275
C -0.157 -4.174 0.958
C -0.857 -3.211 1.913
C -2.009 -3.888 2.616
F -2.605 -3.066 3.489
F -1.601 -4.962 3.304
F -2.950 -4.303 1.759
C -1.332 -1.960 1.180
C -0.170 -1.255 0.487
C -0.691 -0.083 -0.332
O -1.601 -0.234 -1.130
N -0.058 1.097 -0.137
C -0.343 2.266 -0.940
C -1.189 3.341 -0.221
C -0.764 4.678 -0.850
C 0.649 4.401 -1.276
N 1.561 5.316 -1.581
C 2.748 4.810 -1.942
N 3.096 3.527 -2.029
C 2.153 2.623 -1.725
C 0.892 3.032 -1.330
H -0.150 -2.500 -1.254
H 1.770 -3.207 1.017
H 1.499 -4.165 -0.428
H 0.192 -5.054 1.497
H -0.873 -4.514 0.207
H -0.162 -2.927 2.709
H -1.810 -1.271 1.875
H -2.072 -2.226 0.424
H 0.550 -0.906 1.234
H 0.719 1.132 0.501
H -0.869 1.901 -1.823
H -0.915 3.333 0.836
H -2.254 3.138 -0.297
H -0.833 5.527 -0.173
H -1.364 4.910 -1.733
H 3.516 5.529 -2.190
H 2.434 1.578 -1.797

**N#C[C@H]1CC[C@H](C(F)(F)F)C[C@@H]1C(=O)N[C@@H]1CCc2ncncc21, C16H17F3N4O**

Rotational constants (GHz): 0.531, 0.103, 0.095

41
C16H17F3N4O
N -1.947 0.040 -2.176
C -1.043 -0.637 -1.925
C 0.134 -1.437 -1.572
C 0.997 -1.715 -2.806
C 2.226 -2.530 -2.426
C 3.034 -1.809 -1.350
C 4.266 -2.600 -0.980
F 5.006 -1.960 -0.066
F 5.052 -2.811 -2.044
F 3.961 -3.800 -0.471
C 2.180 -1.534 -0.116
C 0.943 -0.717 -0.474
C 0.053 -0.552 0.749
O -0.214 -1.499 1.471
N -0.440 0.692 0.955
C -1.477 0.924 1.956
C -2.856 0.367 1.533
C -3.558 1.510 0.780
C -2.914 2.731 1.370
N -3.367 3.977 1.270
C -2.607 4.892 1.883
N -1.475 4.696 2.560
C -1.039 3.432 2.639
C -1.745 2.400 2.051
H -0.222 -2.382 -1.152
H 0.406 -2.244 -3.553
H 1.300 -0.763 -3.249
H 2.840 -2.705 -3.308
H 1.916 -3.506 -2.045
H 3.408 -0.865 -1.755
H 1.853 -2.473 0.332
H 2.759 -1.001 0.638
H 1.242 0.264 -0.857
H -0.308 1.387 0.240
H -1.132 0.477 2.886
H -2.752 -0.544 0.948
H -3.415 0.124 2.437
H -4.637 1.517 0.910
H -3.354 1.470 -0.293
H -2.954 5.915 1.823
H -0.119 3.268 3.187

**COC(=O)[C@H]1O[C@H]1SC, C5H8O3S**

Rotational constants (GHz): 2.361, 0.907, 0.827

17
C5H8O3S
C -2.532 -1.168 1.030
O -1.364 -1.125 0.201
C -0.226 -1.334 0.853
O -0.134 -1.602 2.024
C 0.986 -1.229 -0.026
O 0.844 -0.709 -1.336
C 1.544 0.082 -0.374
S 0.785 1.559 0.231
C 1.039 2.578 -1.236
H -2.491 -0.372 1.769
H -3.368 -1.025 0.357
H -2.601 -2.126 1.538
H 1.667 -2.064 0.087
H 2.610 0.150 -0.563
H 0.510 2.151 -2.084
H 2.099 2.674 -1.459
H 0.632 3.560 -1.012

**C=C[C@H](CC#N)N/C=C/c1cccs1, C11H12N2S**

Rotational constants (GHz): 1.292, 0.257, 0.227

26
C11H12N2S
C 3.117 -1.768 2.153
C 1.845 -2.058 1.894
C 0.885 -1.098 1.263
C -0.207 -0.686 2.271
C 0.326 0.210 3.295
N 0.782 0.927 4.079
N 0.244 -1.726 0.124
C -0.306 -0.942 -0.879
C -0.505 0.388 -0.842
C -1.146 1.147 -1.901
C -1.374 2.500 -1.910
C -2.014 2.955 -3.095
C -2.265 1.944 -3.973
S -1.726 0.432 -3.363
H 3.768 -2.483 2.633
H 3.534 -0.802 1.901
H 1.435 -3.026 2.166
H 1.432 -0.201 0.952
H -1.024 -0.185 1.753
H -0.615 -1.577 2.746
H 0.728 -2.539 -0.219
H -0.625 -1.513 -1.742
H -0.185 0.976 0.008
H -1.089 3.142 -1.090
H -2.276 3.985 -3.284
H -2.738 1.997 -4.939